Calculated enthalpies of isomers (gas phase, 298.15 K)

C11H21NO4 (±0.011 eV):

isomer: relative enthalpy (eV)
CCO[C@@H]1COCO[C@@H]2C[C@H](NO)C[C@H]2C1: 0.000
CCO[C@@H]1COCO[C@@H]2C[C@@H](NO)C[C@H]2C1: 0.122
CCO[C@@H]1COCO[C@@H]2C[C@H](NO)C[C@@H]2C1: 0.009
CCO[C@@H]1COCO[C@@H]2C[C@@H](NO)C[C@@H]2C1: 0.017

C8H5BrFN (±0.02 eV):

Fc1cccc2cc(Br)[nH]c12: 0.061
Fc1cc2cccc(Br)c2[nH]1: 0.000
Fc1c[nH]c2cc(Br)ccc12: 0.190
Fc1ccc2c(Br)c[nH]c2c1: 0.003

C13H20BrF2NO2S (±0.013 eV):

ON[C@@]1(O[C@@H](C(F)F)[C@@]23CCCC[C@@H]2C3)CS[C@@H](Br)C1: 0.000
ON[C@@]1(O[C@@H](C(F)F)[C@]23CCCC[C@@H]2C3)CS[C@@H](Br)C1: 1.623
ON[C@@]1(O[C@@H](C(F)F)[C@@]23CCCC[C@@H]2C3)CS[C@H](Br)C1: 0.044

C11H11N (±0.01 eV):

C#C[C@@H]1C[N@@]1Cc1ccccc1: 0.002
C#C[C@@H]1C[N@]1Cc1ccccc1: 0.000

C6H10OS2 (±0.018 eV):

CC(=O)C1SCCCS1: 0.000
CC(=O)C1CSCSC1: 0.061

C12H17NO2 (±0.03 eV):

COCCC(=N)OCCc1ccccc1: 0.844
C=CC[C@@](O)(Cc1ccc(N)cc1)OC: 0.715
C#C[C@@H]1CC[C@H](C(C)=O)[C@H](NC(C)=O)C1: 0.967
Cc1ccc(CN(C=O)CCCO)cc1: 0.000

C16H25NO2S (±0.013 eV):

C=C[C@@H]1C[C@H](CC(=O)[C@@H]2CNSC2)[C@H](C(C)=O)[C@@H](C)C1: 0.096
C=C[C@@H]1C[C@H](CC(=O)[C@@H]2CNSC2)[C@@H](C(C)=O)[C@H](C)C1: 0.005
C=C[C@@H]1C[C@@H](CC(=O)[C@H]2CNSC2)[C@@H](C(C)=O)[C@H](C)C1: 0.000
C=C[C@@H]1C[C@@H](CC(=O)[C@@H]2CNSC2)[C@H](C(C)=O)[C@@H](C)C1: 0.045

C17H21N3O (±0.013 eV):

CC(=O)[C@@H]1c2c(cnc3cnncc23)C[C@]1(C)C(C)(C)C: 0.087
CC(=O)[C@@H]1c2c(cnc3cnncc23)C[C@@]1(C)C(C)(C)C: 0.000